**Calculated bond dissociation enthalpy by substituent (gas phase, 298.15 K, from a machine-learned potential, ±0.5 kcal/mol)**

| substituent | molecule | product | bond dissociation enthalpy (kcal/mol) |
| --- | --- | --- | --- |
| H | C=C(C)C=C=CC | C=C(C)[C]=C=CC + [H] | 86.9 |
| 4-chlorophenyl | C=C(C)C=C=CCc1ccc(Cl)cc1 | C=C(C)[C]=C=CCc1ccc(Cl)cc1 + [H] | 87.1 |
| chloromethyl | C=C(C)C=C=CCCCl | C=C(C)[C]=C=CCCCl + [H] | 87.2 |
| phenyl | C=C(C)C=C=CCc1ccccc1 | C=C(C)[C]=C=CCc1ccccc1 + [H] | 87.2 |
| isopropenyl | C=C(C)C=C=CCC(=C)C | C=C(C)[C]=C=CCC(=C)C + [H] | 87.2 |
| cyano | C=C(C)C=C=CCC#N | C=C(C)[C]=C=CCC#N + [H] | 87.5 |
| methoxymethyl | C=C(C)C=C=CCCOC | C=C(C)[C]=C=CCCOC + [H] | 87.5 |